## Conformers, computed (isolated molecules, atoms numbered as in the SMILES, hydrogens last, machine-learned potential, ±0.004 eV)

### CS[C@@H](O/C=C\[C@@H]1CCNC1)N(C)c1ccoc1

{"conformer": "1", "shape": "C1-S2-C3-O4 63°; S2-C3-O4-C5 -170°; C3-O4-C5-C6 -171°; C5-C6-C7-C8 -126°; S2-C3-N12-C13 -60°", "delta_e_ev": 0.000}
{"conformer": "2", "shape": "C1-S2-C3-O4 67°; S2-C3-O4-C5 -171°; C3-O4-C5-C6 -166°; C5-C6-C7-C8 -122°; S2-C3-N12-C13 80°", "delta_e_ev": 0.008}
{"conformer": "3", "shape": "C1-S2-C3-O4 62°; S2-C3-O4-C5 -167°; C3-O4-C5-C6 170°; C5-C6-C7-C8 -123°; S2-C3-N12-C13 -60°", "delta_e_ev": 0.035}
{"conformer": "4", "shape": "C1-S2-C3-O4 55°; S2-C3-O4-C5 -120°; C3-O4-C5-C6 -164°; C5-C6-C7-C8 116°; S2-C3-N12-C13 -62°", "delta_e_ev": 0.042}
{"conformer": "5", "shape": "C1-S2-C3-O4 68°; S2-C3-O4-C5 -170°; C3-O4-C5-C6 166°; C5-C6-C7-C8 -124°; S2-C3-N12-C13 78°", "delta_e_ev": 0.066}

### CS[C@@H](OCO)O[C@@](c1nnon1)(c1nnn[nH]1)C(F)F

{"conformer": "1", "shape": "C1-S2-C3-O4 63°; S2-C3-O4-C5 41°; C3-O4-C5-O6 54°; O4-C5-O6-H28 -84°; S2-C3-O7-C8 160°; hydrogen bond N18-H···O6 1.94 Å", "delta_e_ev": 0.000}
{"conformer": "2", "shape": "C1-S2-C3-O4 177°; S2-C3-O4-C5 41°; C3-O4-C5-O6 58°; O4-C5-O6-H28 -80°; S2-C3-O7-C8 165°; hydrogen bond N18-H···O6 1.95 Å", "delta_e_ev": 0.020}
{"conformer": "3", "shape": "C1-S2-C3-O4 69°; S2-C3-O4-C5 -172°; C3-O4-C5-O6 57°; O4-C5-O6-H28 -91°; S2-C3-O7-C8 80°; hydrogen bond O6-H···N15 2.07 Å; hydrogen bond N18-H···N10 2.12 Å", "delta_e_ev": 0.024}
{"conformer": "4", "shape": "C1-S2-C3-O4 57°; S2-C3-O4-C5 52°; C3-O4-C5-O6 167°; O4-C5-O6-H28 -81°; S2-C3-O7-C8 163°; hydrogen bond N18-H···N13 2.19 Å", "delta_e_ev": 0.066}
{"conformer": "5", "shape": "C1-S2-C3-O4 60°; S2-C3-O4-C5 65°; C3-O4-C5-O6 83°; O4-C5-O6-H28 -88°; S2-C3-O7-C8 129°; hydrogen bond N18-H···O6 1.99 Å", "delta_e_ev": 0.113}

### CS[C@@H](OCO)O[C@](c1nnon1)(c1nnn[nH]1)C(F)F

{"conformer": "1", "shape": "C1-S2-C3-O4 -57°; S2-C3-O4-C5 -85°; C3-O4-C5-O6 -85°; O4-C5-O6-H28 86°; S2-C3-O7-C8 -167°; hydrogen bond N18-H···N10 2.16 Å", "delta_e_ev": 0.000}
{"conformer": "2", "shape": "C1-S2-C3-O4 -52°; S2-C3-O4-C5 -94°; C3-O4-C5-O6 -126°; O4-C5-O6-H28 68°; S2-C3-O7-C8 -178°; hydrogen bond O6-H···N15 2.06 Å", "delta_e_ev": 0.019}
{"conformer": "3", "shape": "C1-S2-C3-O4 180°; S2-C3-O4-C5 69°; C3-O4-C5-O6 93°; O4-C5-O6-H28 -90°; S2-C3-O7-C8 150°; hydrogen bond O6-H···N10 2.03 Å; hydrogen bond N18-H···O6 1.92 Å", "delta_e_ev": 0.076}
{"conformer": "4", "shape": "C1-S2-C3-O4 -54°; S2-C3-O4-C5 -79°; C3-O4-C5-O6 -69°; O4-C5-O6-H28 -75°; S2-C3-O7-C8 -177°", "delta_e_ev": 0.082}
{"conformer": "5", "shape": "C1-S2-C3-O4 -57°; S2-C3-O4-C5 -70°; C3-O4-C5-O6 89°; O4-C5-O6-H28 -71°; S2-C3-O7-C8 143°", "delta_e_ev": 0.109}

### CS[C@@H](OCc1nccc(NN)n1)[C@@H]1CCCNC1

{"conformer": "1", "shape": "C1-S2-C3-O4 -44°; S2-C3-O4-C5 -77°; C3-O4-C5-C6 -78°; O4-C5-C6-N7 158°; C9-C10-N11-N12 -12°; C3 on C14 axial; hydrogen bond N11-H···N18 2.28 Å; hydrogen bond N18-H···N13 2.10 Å", "delta_e_ev": 0.000}
{"conformer": "2", "shape": "C1-S2-C3-O4 -35°; S2-C3-O4-C5 -77°; C3-O4-C5-C6 -72°; O4-C5-C6-N7 148°; C9-C10-N11-N12 167°; C3 on C14 equatorial", "delta_e_ev": 0.090}
{"conformer": "3", "shape": "C1-S2-C3-O4 -44°; S2-C3-O4-C5 -71°; C3-O4-C5-C6 -81°; O4-C5-C6-N7 -6°; C9-C10-N11-N12 -170°; C3 on C14 axial", "delta_e_ev": 0.135}
{"conformer": "4", "shape": "C1-S2-C3-O4 152°; S2-C3-O4-C5 -88°; C3-O4-C5-C6 -72°; O4-C5-C6-N7 108°; C9-C10-N11-N12 -19°; C3 on C14 equatorial", "delta_e_ev": 0.138}
{"conformer": "5", "shape": "C1-S2-C3-O4 150°; S2-C3-O4-C5 -93°; C3-O4-C5-C6 62°; O4-C5-C6-N7 81°; C9-C10-N11-N12 166°; C3 on C14 equatorial", "delta_e_ev": 0.200}

### CS[C@@H](Oc1ccccc1)c1nc([Si](C)(C)C)no1

{"conformer": "1", "shape": "C1-S2-C3-O4 -51°; S2-C3-O4-C5 -74°; C3-O4-C5-C6 178°; S2-C3-C11-N12 101°; N12-C13-Si14-C15 169°", "delta_e_ev": 0.000}
{"conformer": "2", "shape": "C1-S2-C3-O4 -57°; S2-C3-O4-C5 -168°; C3-O4-C5-C6 5°; S2-C3-C11-N12 102°; N12-C13-Si14-C15 -57°", "delta_e_ev": 0.003}
{"conformer": "3", "shape": "C1-S2-C3-O4 -59°; S2-C3-O4-C5 -170°; C3-O4-C5-C6 6°; S2-C3-C11-N12 98°; N12-C13-Si14-C15 52°", "delta_e_ev": 0.003}
{"conformer": "4", "shape": "C1-S2-C3-O4 -51°; S2-C3-O4-C5 -71°; C3-O4-C5-C6 173°; S2-C3-C11-N12 -83°; N12-C13-Si14-C15 173°", "delta_e_ev": 0.006}

### CS[C@@](Oc1onnc1NC(C)=O)([C@H]1C[C@@H](F)C1)S(N)(=O)=O

{"conformer": "1", "shape": "C1-S2-C3-O4 -176°; S2-C3-O4-C5 58°; C3-O4-C5-O6 84°; N8-C9-N10-C11 147°; C9-N10-C11-C12 178°; hydrogen bond N20-H···O13 2.24 Å", "delta_e_ev": 0.000}
{"conformer": "2", "shape": "C1-S2-C3-O4 47°; S2-C3-O4-C5 81°; C3-O4-C5-O6 98°; N8-C9-N10-C11 74°; C9-N10-C11-C12 -10°", "delta_e_ev": 0.039}
{"conformer": "3", "shape": "C1-S2-C3-O4 71°; S2-C3-O4-C5 22°; C3-O4-C5-O6 73°; N8-C9-N10-C11 137°; C9-N10-C11-C12 -174°; hydrogen bond N20-H···O13 2.05 Å", "delta_e_ev": 0.064}
{"conformer": "4", "shape": "C1-S2-C3-O4 66°; S2-C3-O4-C5 -43°; C3-O4-C5-O6 87°; N8-C9-N10-C11 116°; C9-N10-C11-C12 167°", "delta_e_ev": 0.067}
{"conformer": "5", "shape": "C1-S2-C3-O4 71°; S2-C3-O4-C5 22°; C3-O4-C5-O6 73°; N8-C9-N10-C11 134°; C9-N10-C11-C12 -169°; hydrogen bond N20-H···O13 2.06 Å", "delta_e_ev": 0.068}